A relaxed molecule: calculated positions (Å); atoms in no particular order

atom x y z
C1 -0.681 0.421 -2.231
H2 -0.920 -1.203 -0.036
O3 1.279 0.743 1.656
H4 -0.522 0.523 2.763
H5 -1.035 0.510 0.391
C6 -0.345 -0.288 0.111
C7 0.418 0.031 2.550
H8 -2.263 0.911 -3.776
C9 0.668 -0.469 1.201
H10 0.963 0.963 -1.050
H11 1.365 -1.288 1.079
Cl12 1.380 -1.214 -1.793
C13 0.306 0.111 -1.209
H14 0.917 -0.429 3.392
C15 -1.527 0.681 -3.046

Bonds of each atom but hydrogen, with their lengths:
C1: C13 1.454, C15 1.203
O3: C7 1.431, C9 1.432
C6: H2 1.091, H5 1.091, C9 1.499, C13 1.525
C7: O3 1.431, H4 1.082, C9 1.460, H14 1.081
C9: O3 1.432, C6 1.499, C7 1.460, H11 1.082
Cl12: C13 1.803
C13: C1 1.454, C6 1.525, H10 1.088, Cl12 1.803
C15: C1 1.203, H8 1.062

Triple bond: C1#C15

C13 [C@H]: H10, Cl12, C6 anticlockwise seen from C1

SMILES: C#C[C@H](Cl)C[C@@H]1CO1

Atoms in the order of the SMILES: C15, C1, C13, Cl12, C6, C9, C7, O3